**Geometry (calculated, isolated molecules, Å, at the energy minimum)**

CSSCC1CCC1, C6H12S2

Rotational constants (GHz): 2.519, 0.814, 0.717

20
CSSCC1CCC1 C6H12S2
C -1.8022 -1.9000 -1.5638
S -0.1362 -2.1648 -2.2173
S 1.0063 -2.2841 -0.5409
C 1.5936 -0.5801 -0.3068
C 0.5072 0.4224 -0.0146
C -0.3075 0.2893 1.2900
C -0.2749 1.8291 1.4123
C 0.9349 1.8352 0.4526
H -2.0653 -2.7007 -0.8788
H -1.8823 -0.9377 -1.0666
H -2.4706 -1.9226 -2.4238
H 2.1759 -0.2929 -1.1822
H 2.2760 -0.6596 0.5443
H -0.1582 0.5065 -0.8760
H 0.2934 -0.1838 2.0681
H -1.2748 -0.2060 1.2456
H -0.1380 2.2559 2.4025
H -1.1492 2.2821 0.9478
H 1.8751 1.7905 1.0037
H 0.9968 2.6215 -0.2961

CSSCC=O, C3H6OS2

Rotational constants (GHz): 3.079, 1.837, 1.322

12
CSSCC=O C3H6OS2
C -0.4206 -0.6255 1.9360
S 1.0452 0.3602 1.5463
S 0.3782 1.6837 0.1596
C 0.6606 0.8132 -1.4138
C -0.3328 -0.3026 -1.5460
O -0.0311 -1.4707 -1.5558
H -0.6932 -1.2667 1.1037
H -0.1408 -1.2408 2.7898
H -1.2437 0.0261 2.2130
H 0.4883 1.5685 -2.1833
H 1.6795 0.4395 -1.4621
H -1.3895 0.0150 -1.5875

CSSCCC#N, C4H7NS2

Rotational constants (GHz): 3.680, 0.814, 0.750

14
CSSCCC#N C4H7NS2
C -2.5714 0.2652 -1.0026
S -0.9771 -0.0095 -1.8098
S 0.1852 1.4273 -0.9661
C 0.7684 0.6225 0.5489
C 1.7014 -0.5478 0.2534
C 2.1415 -1.1982 1.4876
N 2.4713 -1.6906 2.4802
H -2.5017 0.0882 0.0670
H -3.2626 -0.4520 -1.4424
H -2.9174 1.2754 -1.1988
H -0.0852 0.3000 1.1422
H 1.2889 1.4039 1.1032
H 1.1844 -1.2817 -0.3646
H 2.5745 -0.2027 -0.2982

CSSCCc1ccccc1, C9H12S2

Rotational constants (GHz): 2.103, 0.338, 0.309

23
CSSCCc1ccccc1 C9H12S2
C -2.6332 -0.7838 -3.4642
S -3.2413 -0.7690 -1.7614
S -2.7908 1.1196 -1.1627
C -1.0856 0.9534 -0.5640
C -0.9656 0.1276 0.7119
C 0.4694 0.0293 1.1519
C 1.0235 0.9959 1.9906
C 2.3638 0.9380 2.3566
C 3.1708 -0.0917 1.8849
C 2.6290 -1.0618 1.0488
C 1.2880 -0.9991 0.6855
H -3.1352 -0.0170 -4.0466
H -1.5570 -0.6357 -3.4922
H -2.8715 -1.7671 -3.8675
H -0.7540 1.9797 -0.3926
H -0.4683 0.5357 -1.3594
H -1.5724 0.5899 1.4912
H -1.3722 -0.8669 0.5247
H 0.3970 1.7966 2.3641
H 2.7765 1.6934 3.0104
H 4.2122 -0.1396 2.1695
H 3.2488 -1.8682 0.6825
H 0.8681 -1.7591 0.0381

CSSCO, C2H6OS2

Rotational constants (GHz): 5.061, 2.006, 1.818

11
CSSCO C2H6OS2
C 0.0249 1.7576 -0.9095
S -1.0036 1.0938 0.4218
S -1.3769 -0.8034 -0.2124
C 0.1267 -1.6349 0.3936
O 0.2759 -1.5952 1.7796
H -0.5175 1.7196 -1.8493
H 0.9591 1.2088 -0.9887
H 0.2373 2.7930 -0.6481
H 0.9833 -1.1959 -0.1215
H 0.0210 -2.6762 0.0962
H 0.2699 -0.6672 2.0384

CSSCS, C2H6S3

Rotational constants (GHz): 3.547, 1.645, 1.271

11
CSSCS C2H6S3
C -0.2534 -1.9588 -0.4458
S -0.1871 -1.2741 1.2283
S 1.1718 0.2229 1.0694
C 0.1534 1.6744 0.7046
S -0.6795 1.7038 -0.8976
H 0.7461 -2.2311 -0.7725
H -0.7044 -1.2486 -1.1304
H -0.8689 -2.8546 -0.3747
H 0.8208 2.5290 0.8059
H -0.6336 1.7542 1.4507
H 0.4347 1.6831 -1.6378